## Calculated bond dissociation enthalpy by substituent (gas phase, 298.15 K, machine-learned potential, ±0.5 kcal/mol)

substituent	molecule	product	bond dissociation enthalpy (kcal/mol)
bromo	SCSCBr	[S]CS + [CH2]Br	73.9
benzyl	SCSCCc1ccccc1	[S]CS + [CH2]Cc1ccccc1	76.3
methoxy	COCSCS	[CH2]OC + [S]CS	71.8
ethynyl	C#CCSCS	C#C[CH2] + [S]CS	62.7
ethyl	CCCSCS	[CH2]CC + [S]CS	74.5
aminomethyl	NCCSCS	[CH2]CN + [S]CS	75.5
dimethylamino	CN(C)CSCS	[CH2]N(C)C + [S]CS	67.4
nitro	O=[N+]([O-])CSCS	[CH2][N+](=O)[O-] + [S]CS	73.3
fluoro	FCSCS	[CH2]F + [S]CS	75.9
hydroxymethyl	OCCSCS	[CH2]CO + [S]CS	76.1
trifluoromethyl	FC(F)(F)CSCS	[CH2]C(F)(F)F + [S]CS	75.5
phenyl	SCSCc1ccccc1	[S]CS + [CH2]c1ccccc1	64.0

substituent	molecule	product	bond dissociation enthalpy (kcal/mol)
tert-butyl	COc1nccc(C(C)(C)C)n1	COc1nc[c]c(C(C)(C)C)n1 + [H]	114.7
H	COc1ncccn1	COc1nc[c]cn1 + [H]	115.9
isopropyl	COc1nccc(C(C)C)n1	COc1nc[c]c(C(C)C)n1 + [H]	115.5
methylsulfonyl	COc1nccc(S(C)(=O)=O)n1	COc1nc[c]c(S(C)(=O)=O)n1 + [H]	118.3
cyano	COc1nccc(C#N)n1	COc1nc[c]c(C#N)n1 + [H]	117.3
bromo	COc1nccc(Br)n1	COc1nc[c]c(Br)n1 + [H]	117.1
chloro	COc1nccc(Cl)n1	COc1nc[c]c(Cl)n1 + [H]	117.3
ethyl	CCc1ccnc(OC)n1	CCc1[c]cnc(OC)n1 + [H]	115.5
methoxy	COc1ccnc(OC)n1	COc1[c]cnc(OC)n1 + [H]	117.2
phenyl	COc1nccc(-c2ccccc2)n1	COc1nc[c]c(-c2ccccc2)n1 + [H]	114.3
methoxycarbonyl	COC(=O)c1ccnc(OC)n1	COC(=O)c1[c]cnc(OC)n1 + [H]	117.3
cyanomethyl	COc1nccc(CC#N)n1	COc1nc[c]c(CC#N)n1 + [H]	117.0